# Electron affinities of radicals (calculated, isolated molecules, 298.15 K, machine-learned potential, ±0.5 kcal/mol)

radical	anion	electron affinity (kcal/mol)
CC1CCC[C](S(C)(=O)=O)N1	CC1CCC[C-](S(C)(=O)=O)N1	28.8
[CH2]S(=O)(=O)C1CCCC(C)N1	[CH2-]S(=O)(=O)C1CCCC(C)N1	53.1